A relaxed molecule: calculated positions (Å); atoms in the order of the SMILES, hydrogens last

CC(=O)C/C=C/[C@H]1C[C@H]1C(F)F:

Angles: C1–C2–O3 123°, C1–C2–C4 116°, O3–C2–C4 121°, C2–C4–C5 108°, C4–C5–C6 124°, C5–C6–C7 126°, C6–C7–C8 123°, C6–C7–C9 120°, C8–C7–C9 60°, C7–C8–C9 61°, C7–C9–C8 60°, C7–C9–C10 119°, C8–C9–C10 118°, C9–C10–F11 111°, C9–C10–F12 110°, F11–C10–F12 106°

atom	x (Å)	y (Å)	z (Å)
C1	1.240	2.323	1.275
C2	-0.264	2.351	1.274
O3	-0.899	3.259	0.786
C4	-0.965	1.144	1.879
C5	-1.167	0.132	0.787
C6	-0.483	-1.010	0.700
C7	-0.586	-1.993	-0.404
C8	-1.127	-1.635	-1.754
C9	0.342	-1.906	-1.596
C10	1.270	-0.750	-1.702
F11	2.383	-0.956	-0.937
F12	1.705	-0.609	-2.983
H13	1.630	3.111	0.637
H14	1.595	2.473	2.295
H15	1.607	1.350	0.946
H16	-1.922	1.478	2.278
H17	-0.362	0.713	2.678
H18	-1.881	0.400	0.016
H19	0.223	-1.258	1.486
H20	-0.768	-3.009	-0.081
H21	-1.416	-0.609	-1.927
H22	-1.723	-2.367	-2.277
H23	0.748	-2.827	-1.987
H24	0.824	0.193	-1.391